## Computed geometry (gas phase, Å, at the energy minimum)

### FC(F)(F)c1ccc([C@H]2C=CCOO2)cc1, C11H9F3O2

Rotational constants (GHz): 1.704, 0.215, 0.210

25
C11H9F3O2
H -3.4175 0.6150 1.1754
C 0.2350 -0.0481 -1.6489
H -0.5051 0.1819 -2.4215
F -1.7913 -0.6876 4.4005
C -2.3662 0.3879 1.0829
C 2.5739 0.4126 -2.2533
C -0.4155 0.0224 -0.2923
C -2.2052 0.2882 3.5836
H -2.3642 0.4708 -1.0608
H 0.3412 -0.3196 2.9981
O 1.3550 -1.4875 -3.0565
F -1.8632 1.4475 4.1661
H 1.3970 -0.4339 0.7601
C 1.4249 0.8651 -1.7591
H 3.4589 1.0335 -2.2887
C -0.2439 -0.1384 2.1079
F -3.5397 0.2453 3.5538
C -1.7696 0.3087 -0.1720
H 1.3152 1.8801 -1.4015
C 0.3450 -0.2040 0.8560
O 0.6500 -1.4065 -1.7879
C -1.6000 0.1633 2.2172
C 2.6514 -0.9745 -2.8102
H 3.1238 -0.9729 -3.7937
H 3.2096 -1.6492 -2.1553

### FC[C@H]1C=CCOO1, C5H7FO2

Rotational constants (GHz): 4.263, 1.537, 1.286

15
C5H7FO2
C -0.1230 0.7877 -1.7580
C 0.3462 1.4961 -0.5267
O -0.3257 -0.5889 -1.5013
O -1.2746 -0.6527 -0.4002
H -1.3184 -0.3100 1.5431
F -0.3496 -2.6204 1.5422
H 0.9913 -1.7987 0.2856
C 0.1924 0.9252 0.6650
H 0.8085 2.4676 -0.6353
H 0.6444 0.7975 -2.5331
C 0.3889 -1.5206 1.1478
H -1.0339 1.2388 -2.1608
C -0.5360 -0.3814 0.7834
H 0.5545 1.3926 1.5704
H 1.0352 -1.2328 1.9777

### N#C[C@H]1C=CCOO1, C5H5NO2

Rotational constants (GHz): 3.996, 1.780, 1.530

13
C5H5NO2
O -0.1463 -1.0046 -1.2208
C 0.1533 0.6139 0.9129
C -0.4368 1.1061 -0.3815
C 0.8543 -1.3961 -0.2974
N -3.0683 1.0716 -0.3063
H -0.1276 2.1368 -0.5668
H 0.5934 -2.4280 -0.0606
H 1.8392 -1.3806 -0.7708
H 1.3093 -0.8922 1.8210
C 0.8113 -0.5400 0.9285
C -1.9137 1.0709 -0.3588
O 0.0892 0.4041 -1.4868
H 0.0426 1.2381 1.7874

### NC(=O)[C@H]1C=CCOO1, C5H7NO3

Rotational constants (GHz): 3.062, 1.427, 1.132

16
C5H7NO3
H -1.2009 2.4520 -0.6730
H 1.3093 2.4399 -0.8986
H 2.2606 0.1708 -0.5923
O -0.5467 -0.0132 1.2896
C 1.2969 0.4531 -0.1975
H 1.1830 -0.9610 1.3934
C -0.6174 1.9488 0.0989
C 0.1834 -1.7869 -0.2786
C 0.7702 1.6600 -0.3790
N -1.0989 -2.1943 -0.1973
H -1.7784 -1.6225 0.2688
H -1.3952 -2.9353 -0.8049
H -0.6275 2.5615 1.0038
O 1.0432 -2.3350 -0.9410
C 0.5480 -0.5809 0.5885
O -1.3297 0.7430 0.3191

### O=[N+]([O-])[C@H]1C=CCOO1, C4H5NO4

Rotational constants (GHz): 3.227, 1.464, 1.170

14
C4H5NO4
O 0.8873 -1.3283 0.3260
H 0.9872 1.7023 -0.7399
H -0.3814 -2.0345 1.6673
O 1.5021 -0.0570 -0.0276
C 0.0916 -1.0728 1.4687
C 0.5358 0.7161 -0.6313
N 0.2788 0.2722 -2.0785
O 0.9374 -0.6310 -2.5391
H 0.7190 -0.8040 2.3225
C -0.7561 0.7796 0.1216
H -1.4798 1.5157 -0.1888
C -0.9302 -0.0240 1.1659
H -1.8096 0.0455 1.7902
O -0.5821 0.9202 -2.6568

### O[C@H]1C=CCOO1, C4H6O3

Rotational constants (GHz): 4.590, 2.846, 2.121

13
C4H6O3
C 0.7742 0.9677 -0.5139
O 1.1214 0.7460 -1.8452
H 0.7948 -0.1274 -2.0797
H 1.1202 1.9717 -0.2682
H -0.6182 -2.2125 0.8267
O 1.5049 0.1611 0.3869
C -0.2239 -1.2086 0.9881
O 0.9783 -1.1883 0.2406
H -0.0093 -1.0809 2.0528
H -1.3479 1.5737 -0.7089
C -0.7018 0.8291 -0.2671
H -2.2224 -0.2632 0.7096
C -1.1702 -0.1685 0.4782